# Calculated bond strengths (gas phase, 298.15 K, some bonds left out, from a machine-learned potential, ±0.5 kcal/mol)

## CC(C)CC(O)CCO

bond: radicals formed | bond dissociation enthalpy (kcal/mol)
C-C: methyl radical, [CH3] + C[CH]CC(O)CCO | 88.4
C-C: isopropyl radical, C[CH]C + [CH2]C(O)CCO | 88.6
C-C: [CH2]C(C)C + O[CH]CCO | 85.2
C-O: CC(C)C[CH]CCO + hydroxyl radical, [OH] | 97.6
C-C: CC(C)C[CH]O + [CH2]CO | 88.5
C-C: [CH2]C(O)CC(C)C + [CH2]O | 88.9
C-O: [CH2]CC(O)CC(C)C + hydroxyl radical, [OH] | 95.4
C-H: [CH2]C(C)CC(O)CCO + hydrogen atom, [H] | 101.6
C-H: C[C](C)CC(O)CCO + hydrogen atom, [H] | 98.0
C-H: CC(C)[CH]C(O)CCO + hydrogen atom, [H] | 100.3
C-H: CC(C)C[C](O)CCO + hydrogen atom, [H] | 92.5
O-H: CC(C)CC([O])CCO + hydrogen atom, [H] | 106.3
C-H: CC(C)CC(O)[CH]CO + hydrogen atom, [H] | 101.1
C-H: CC(C)CC(O)C[CH]O + hydrogen atom, [H] | 95.5
O-H: CC(C)CC(O)CC[O] + hydrogen atom, [H] | 105.7

## CC(C)(C)CC#CCF

C-C: methyl radical, [CH3] + C[C](C)CC#CCF | 88.8
C-C: tert-butyl radical, C[C](C)C + [CH2]C#CCF | 77.1
C-C: [CH2]C(C)(C)C + [C]#CCF | 127.4
C-C: [C]#CCC(C)(C)C + [CH2]F | 123.1
C-F: [CH2]C#CCC(C)(C)C + fluorine atom, [F] | 97.9
C-H: [CH2]C(C)(C)CC#CCF + hydrogen atom, [H] | 102.6
C-H: CC(C)(C)[CH]C#CCF + hydrogen atom, [H] | 90.1
C-H: CC(C)(C)CC#C[CH]F + hydrogen atom, [H] | 88.6

## CCC(N)C(=O)OCO

C-C: methyl radical, [CH3] + [CH2]C(N)C(=O)OCO | 90.5
C-C: ethyl radical, [CH2]C + N[CH]C(=O)OCO | 69.5
C-N: CC[CH]C(=O)OCO + amino radical, [NH2] | 80.2
C-C: CC[CH]N + O=[C]OCO | 87.9
C-O: CCC(N)[C]=O + [O]CO | 98.5
C-O: [CH2]OC(=O)C(N)CC + hydroxyl radical, [OH] | 100.7
C-H: [CH2]CC(N)C(=O)OCO + hydrogen atom, [H] | 101.4
C-H: C[CH]C(N)C(=O)OCO + hydrogen atom, [H] | 99.8
C-H: CC[C](N)C(=O)OCO + hydrogen atom, [H] | 78.4
N-H: CCC([NH])C(=O)OCO + hydrogen atom, [H] | 101.2
C-H: CCC(N)C(=O)O[CH]O + hydrogen atom, [H] | 99.3
O-H: CCC(N)C(=O)OC[O] + hydrogen atom, [H] | 107.4

## C=CC(=O)OCC=O

C-C: vinyl radical, [CH]=C + O=[C]OCC=O | 106.4
C-O: C=C[C]=O + [O]CC=O | 99.5
C-O: C=CC([O])=O + [CH2]C=O | 80.2
C-C: [CH2]OC(=O)C=C + formyl radical, [CH]=O | 80.3
C-H: [CH]=CC(=O)OCC=O + hydrogen atom, [H] | 112.5
C-H: C=[C]C(=O)OCC=O + hydrogen atom, [H] | 112.6
C-H: C=CC(=O)O[CH]C=O + hydrogen atom, [H] | 88.0
C-H: C=CC(=O)OC[C]=O + hydrogen atom, [H] | 89.4

## NCC1(C(=O)O)CCC1

C-N: amino radical, [NH2] + [CH2]C1(C(=O)O)CCC1 | 87.5
C-C: [CH2]N + O=C(O)[C]1CCC1 | 77.9
C-C: NC[C]1CCC1 + O=[C]O | 94.5
C-O: NCC1([C]=O)CCC1 + hydroxyl radical, [OH] | 109.8
N-H: [NH]CC1(C(=O)O)CCC1 + hydrogen atom, [H] | 101.5
C-H: N[CH]C1(C(=O)O)CCC1 + hydrogen atom, [H] | 92.7
O-H: NCC1(C([O])=O)CCC1 + hydrogen atom, [H] | 109.8
C-H: NCC1(C(=O)O)[CH]CC1 + hydrogen atom, [H] | 101.7
C-H: NCC1(C(=O)O)C[CH]C1 + hydrogen atom, [H] | 100.0